# Bond lengths and angles, computed (gas phase, atoms numbered as in the SMILES, hydrogens last)

## NC(=O)[C@H]1[C@@H]2[C@@H](Br)[C@H]12

bond,length (Å)
N1-C2,1.357
C2=O3,1.215
C2-C4,1.502
C4-C5,1.494
C5-C6,1.483
C6-Br7,1.913
C6-C8,1.482
C8-C4,1.494
C8-C5,1.490

angle,value (degrees)
N1-C2-O3,123.0
N1-C2-C4,114.6
O3-C2-C4,122.4
C2-C4-C5,115.1
C2-C4-C8,115.0
C5-C4-C8,59.8
C4-C5-C6,97.7
C4-C5-C8,60.1
C6-C5-C8,59.8
C5-C6-Br7,116.4
C5-C6-C8,60.3
Br7-C6-C8,116.4
C6-C8-C4,97.8
C6-C8-C5,59.8

## N[C@@H]1[C@H]2[C@H](c3ccco3)[C@@H]12

bond,length (Å)
N1-C2,1.438
C2-C3,1.490
C3-C4,1.497
C4-C5,1.470
C5:C6,1.359
C6:C7,1.432
C7:C8,1.354
C8:O9,1.362
C4-C10,1.496
C10-C2,1.490
C10-C3,1.491
O9:C5,1.361

angle,value (degrees)
N1-C2-C3,115.8
N1-C2-C10,115.8
C3-C2-C10,60.0
C2-C3-C4,98.7
C2-C3-C10,60.0
C4-C3-C10,60.1
C3-C4-C5,117.4
C3-C4-C10,59.8
C5-C4-C10,117.4
C4-C5-C6,133.7
C4-C5-O9,116.1
C6-C5-O9,110.2
C5-C6-C7,106.2
C6-C7-C8,106.1